# Geometry and vibrations (computed, gas phase, Å, at the energy minimum)

## CC[C@H]1C(=O)N[C@@H]1[C@@H]1CO1, C7H11NO2

21
CC[C@H]1C(=O)N[C@@H]1[C@@H]1CO1 C7H11NO2
C 1.693 1.635 -0.359
C 1.438 0.833 0.910
C 0.692 -0.454 0.631
C 0.231 -1.247 1.866
O 0.770 -1.729 2.825
N -1.078 -1.168 1.470
C -0.820 -0.341 0.290
C -1.264 -0.945 -1.000
C -1.627 -0.101 -2.135
O -2.636 -0.732 -1.343
H 0.757 1.898 -0.852
H 2.292 1.061 -1.066
H 2.225 2.560 -0.141
H 0.865 1.429 1.624
H 2.382 0.587 1.398
H 1.236 -1.083 -0.078
H -1.934 -1.416 1.940
H -1.211 0.675 0.381
H -0.911 -1.954 -1.189
H -1.527 -0.486 -3.141
H -1.573 0.976 -2.029

Vibrational wavenumbers, cm⁻¹: 56, 66, 104, 122, 168, 220, 271, 296, 353, 367, 442, 484, 580, 687, 742, 792, 841, 870, 897, 942, 957, 994, 1029, 1087, 1095, 1100, 1143, 1160, 1167, 1188, 1190, 1233, 1259, 1284, 1293, 1322, 1343, 1385, 1400, 1418, 1472, 1496, 1508, 1512, 1536, 1855, 3034, 3037, 3053, 3067, 3084, 3109, 3113, 3120, 3133, 3210, 3623
Zero-point energy: 110.5 kcal/mol
Entropy at 298.15 K (vibrations below 60 cm^-1 counted as 60): 418.2 J/(mol K)
Rotational constants (GHz): 1.752, 1.034, 0.693

## CC[C@H]1C(=O)N[C@@H]1CN, C6H12N2O

21
CC[C@H]1C(=O)N[C@@H]1CN C6H12N2O
C -1.017 -0.480 2.357
C 0.068 0.498 1.930
C -0.028 0.848 0.459
C 1.147 1.668 -0.093
O 1.684 2.703 0.201
N 1.416 0.720 -1.053
C 0.409 -0.237 -0.559
C -0.597 -0.659 -1.601
N 0.076 -1.397 -2.666
H -0.944 -1.414 1.798
H -0.938 -0.720 3.416
H -2.007 -0.061 2.179
H 1.055 0.076 2.132
H 0.000 1.419 2.511
H -0.997 1.288 0.219
H 2.281 0.555 -1.542
H 0.861 -1.112 -0.088
H -1.132 0.231 -1.953
H -1.327 -1.319 -1.129
H 0.587 -0.752 -3.255
H -0.598 -1.854 -3.264

Vibrational wavenumbers, cm⁻¹: 71, 93, 111, 132, 172, 228, 240, 287, 352, 383, 441, 496, 586, 691, 720, 785, 856, 864, 896, 958, 995, 1019, 1048, 1086, 1112, 1147, 1159, 1180, 1189, 1232, 1256, 1294, 1319, 1340, 1379, 1384, 1398, 1418, 1443, 1496, 1502, 1508, 1513, 1662, 1850, 2991, 3034, 3037, 3059, 3068, 3080, 3084, 3109, 3119, 3506, 3591, 3610
Zero-point energy: 115.2 kcal/mol
Entropy at 298.15 K (vibrations below 60 cm^-1 counted as 60): 409.3 J/(mol K)
Rotational constants (GHz): 1.874, 1.320, 0.829

## CC[C@H]1C(=O)N[C@H]1P(C)C, C7H14NOP

24
CC[C@H]1C(=O)N[C@H]1P(C)C C7H14NOP
C 0.851 -0.973 -3.045
C 0.406 -0.921 -1.589
C 0.551 0.481 -1.025
C -0.493 1.500 -1.517
O -0.864 1.911 -2.585
N -0.887 1.770 -0.235
C 0.019 0.813 0.407
P -0.840 -0.527 1.351
C -1.445 0.519 2.737
C 0.643 -1.243 2.166
H 0.711 -1.971 -3.458
H 0.281 -0.267 -3.645
H 1.907 -0.716 -3.137
H 1.000 -1.618 -0.992
H -0.633 -1.242 -1.503
H 1.566 0.853 -1.174
H -1.615 2.364 0.126
H 0.764 1.300 1.045
H -1.822 -0.124 3.531
H -2.273 1.141 2.398
H -0.658 1.158 3.144
H 1.263 -0.473 2.630
H 1.242 -1.788 1.438
H 0.326 -1.948 2.934

Vibrational wavenumbers, cm⁻¹: 39, 63, 101, 111, 149, 180, 198, 207, 215, 256, 265, 294, 337, 383, 435, 526, 676, 690, 720, 729, 775, 791, 824, 874, 879, 924, 938, 964, 994, 1018, 1079, 1105, 1156, 1195, 1197, 1258, 1289, 1298, 1315, 1330, 1341, 1375, 1389, 1420, 1466, 1470, 1477, 1483, 1498, 1508, 1519, 1843, 3009, 3022, 3025, 3033, 3039, 3069, 3084, 3110, 3113, 3114, 3123, 3129, 3131, 3616
Zero-point energy: 127.5 kcal/mol
Entropy at 298.15 K (vibrations below 60 cm^-1 counted as 60): 459.8 J/(mol K)
Rotational constants (GHz): 1.772, 0.782, 0.593

## CC[C@H]1C(=O)N[C@@H]1P(C)C, C7H14NOP

24
CC[C@H]1C(=O)N[C@@H]1P(C)C C7H14NOP
C 2.736 1.310 -0.436
C 2.381 -0.163 -0.587
C 0.888 -0.375 -0.736
C 0.427 -1.841 -0.708
O 0.655 -2.825 -1.361
N -0.345 -1.619 0.402
C 0.025 -0.204 0.549
P -1.303 1.079 0.503
C -2.307 0.471 -0.907
C -2.336 0.445 1.885
H 2.427 1.874 -1.316
H 2.236 1.748 0.428
H 3.808 1.445 -0.308
H 2.733 -0.727 0.280
H 2.880 -0.587 -1.459
H 0.499 0.169 -1.598
H -0.824 -2.262 1.010
H 0.642 -0.020 1.433
H -3.265 0.990 -0.891
H -1.820 0.708 -1.852
H -2.483 -0.603 -0.853
H -1.797 0.552 2.826
H -2.609 -0.602 1.742
H -3.249 1.035 1.953

Vibrational wavenumbers, cm⁻¹: 44, 57, 98, 110, 150, 185, 207, 211, 221, 255, 280, 301, 338, 387, 430, 540, 676, 690, 706, 729, 755, 817, 831, 868, 905, 907, 948, 964, 988, 1009, 1086, 1103, 1139, 1187, 1211, 1240, 1285, 1304, 1315, 1330, 1338, 1373, 1393, 1421, 1466, 1470, 1482, 1482, 1495, 1508, 1512, 1846, 3023, 3032, 3034, 3034, 3037, 3072, 3084, 3110, 3111, 3120, 3122, 3126, 3130, 3617
Zero-point energy: 127.6 kcal/mol
Entropy at 298.15 K (vibrations below 60 cm^-1 counted as 60): 459.2 J/(mol K)
Rotational constants (GHz): 1.452, 0.840, 0.645

## CC[C@H]1C(=O)N[C@H]1c1ccc(Cl)cc1, C11H12ClNO

26
CC[C@H]1C(=O)N[C@H]1c1ccc(Cl)cc1 C11H12ClNO
C -0.109 1.852 -2.744
C -0.076 0.860 -1.589
C 1.208 0.987 -0.792
C 1.327 2.230 0.105
O 1.370 3.419 -0.067
N 1.367 1.457 1.237
C 1.351 0.171 0.542
C 0.243 -0.770 0.913
C -0.915 -0.330 1.548
C -1.946 -1.216 1.844
C -1.812 -2.552 1.495
Cl -3.088 -3.662 1.863
C -0.665 -3.016 0.864
C 0.357 -2.119 0.580
H -0.007 2.873 -2.378
H 0.710 1.664 -3.440
H -1.044 1.774 -3.296
H -0.165 -0.163 -1.962
H -0.931 1.025 -0.930
H 2.079 0.876 -1.438
H 1.609 1.696 2.185
H 2.309 -0.351 0.594
H -1.013 0.713 1.817
H -2.843 -0.877 2.340
H -0.576 -4.061 0.610
H 1.257 -2.478 0.097

Vibrational wavenumbers, cm⁻¹: 37, 45, 52, 99, 132, 166, 183, 235, 264, 284, 325, 344, 392, 417, 460, 481, 502, 570, 639, 674, 708, 732, 778, 790, 808, 843, 853, 904, 922, 968, 989, 997, 1015, 1035, 1079, 1107, 1120, 1122, 1151, 1191, 1196, 1199, 1238, 1269, 1290, 1307, 1323, 1340, 1380, 1386, 1392, 1422, 1443, 1496, 1508, 1518, 1532, 1622, 1648, 1849, 3035, 3040, 3050, 3070, 3085, 3116, 3130, 3172, 3191, 3212, 3213, 3610
Zero-point energy: 131.1 kcal/mol
Entropy at 298.15 K (vibrations below 60 cm^-1 counted as 60): 479.5 J/(mol K)
Rotational constants (GHz): 1.406, 0.283, 0.270

## CC[C@H]1C(=O)N[C@@H]1c1ccc([N+](=O)[O-])cc1, C11H12N2O3

28
CC[C@H]1C(=O)N[C@@H]1c1ccc([N+](=O)[O-])cc1 C11H12N2O3
C 0.850 3.092 -0.421
C 1.593 2.536 0.785
C 1.534 1.024 0.845
C 2.107 0.379 2.115
O 3.156 0.410 2.697
N 0.913 -0.247 2.380
C 0.178 0.377 1.279
C -0.479 -0.560 0.310
C 0.102 -1.791 -0.002
C -0.483 -2.631 -0.937
C -1.656 -2.222 -1.554
N -2.283 -3.107 -2.544
O -1.725 -4.167 -2.788
O -3.322 -2.729 -3.063
C -2.260 -1.010 -1.266
C -1.661 -0.182 -0.326
H -0.203 2.807 -0.402
H 1.278 2.712 -1.349
H 0.900 4.179 -0.448
H 1.176 2.945 1.708
H 2.641 2.837 0.758
H 1.930 0.570 -0.064
H 0.586 -0.708 3.214
H -0.537 1.132 1.616
H 1.012 -2.092 0.497
H -0.050 -3.585 -1.194
H -3.176 -0.736 -1.765
H -2.119 0.767 -0.082

Vibrational wavenumbers, cm⁻¹: 27, 39, 52, 58, 94, 122, 164, 181, 213, 247, 287, 298, 333, 367, 418, 434, 477, 498, 529, 561, 636, 678, 698, 704, 742, 770, 784, 837, 854, 870, 872, 906, 941, 987, 990, 1001, 1019, 1034, 1086, 1111, 1123, 1134, 1147, 1186, 1195, 1208, 1238, 1255, 1289, 1314, 1331, 1342, 1378, 1385, 1387, 1398, 1420, 1455, 1495, 1508, 1511, 1535, 1586, 1651, 1656, 1858, 3034, 3037, 3048, 3075, 3086, 3110, 3123, 3182, 3194, 3234, 3235, 3610
Zero-point energy: 138.5 kcal/mol
Entropy at 298.15 K (vibrations below 60 cm^-1 counted as 60): 509.3 J/(mol K)
Rotational constants (GHz): 1.194, 0.247, 0.221